# Calculated effects of one substituent (gas phase, 298.15 K, ±2 kJ/mol)

## Bond dissociation enthalpy

substituent: molecule, product, bond dissociation enthalpy (kJ/mol)
- tert-butyl: CC(C)CC(N)CC(C)(C)C, CC(C)C[CH]CC(C)(C)C + [NH2], 349
- benzyl: CC(C)CC(N)CCc1ccccc1, CC(C)C[CH]CCc1ccccc1 + [NH2], 354
- trifluoromethyl: CC(C)CC(N)CC(F)(F)F, CC(C)C[CH]CC(F)(F)F + [NH2], 358
- vinyl: C=CCC(N)CC(C)C, C=CC[CH]CC(C)C + [NH2], 358
- H: CC(C)CC(C)N, C[CH]CC(C)C + [NH2], 358
- aminomethyl: CC(C)CC(N)CCN, CC(C)C[CH]CCN + [NH2], 358
- chloro: CC(C)CC(N)CCl, CC(C)C[CH]CCl + [NH2], 358
- ethyl: CCCC(N)CC(C)C, CCC[CH]CC(C)C + [NH2], 358
- formyl: CC(C)CC(N)CC=O, CC(C)C[CH]CC=O + [NH2], 361
- acetoxy: CC(=O)OCC(N)CC(C)C, CC(=O)OC[CH]CC(C)C + [NH2], 361
- dimethylamino: CC(C)CC(N)CN(C)C, CC(C)C[CH]CN(C)C + [NH2], 362
- amino: CC(C)CC(N)CN, CC(C)C[CH]CN + [NH2], 363
- methoxycarbonyl: COC(=O)CC(N)CC(C)C, COC(=O)C[CH]CC(C)C + [NH2], 363
- fluoro: CC(C)CC(N)CF, CC(C)C[CH]CF + [NH2], 364
- acetyl: CC(=O)CC(N)CC(C)C, CC(=O)C[CH]CC(C)C + [NH2], 364
- cyano: CC(C)CC(N)CC#N, CC(C)C[CH]CC#N + [NH2], 365
- carboxy: CC(C)CC(N)CC(=O)O, CC(C)C[CH]CC(=O)O + [NH2], 365
- methoxy: COCC(N)CC(C)C, COC[CH]CC(C)C + [NH2], 366
- acetamido: CC(=O)NCC(N)CC(C)C, CC(=O)NC[CH]CC(C)C + [NH2], 367
- hydroxy: CC(C)CC(N)CO, CC(C)C[CH]CO + [NH2], 370

- chloro: ClCOc1cccc(Cl)c1, [O]CCl + Clc1c[c]ccc1, 417
- mercapto: Sc1cccc(OCCl)c1, Sc1c[c]ccc1 + [O]CCl, 418
- H: ClCOc1ccccc1, [O]CCl + [c]1ccccc1, 418
- ethynyl: C#Cc1cccc(OCCl)c1, C#Cc1c[c]ccc1 + [O]CCl, 418
- methyl: Cc1cccc(OCCl)c1, Cc1c[c]ccc1 + [O]CCl, 418
- methylthio: CSc1cccc(OCCl)c1, CSc1c[c]ccc1 + [O]CCl, 418
- methoxy: COc1cccc(OCCl)c1, COc1c[c]ccc1 + [O]CCl, 418
- cyclopropyl: ClCOc1cccc(C2CC2)c1, [O]CCl + [c]1cccc(C2CC2)c1, 418
- hydroxy: Oc1cccc(OCCl)c1, Oc1c[c]ccc1 + [O]CCl, 418
- ethyl: CCc1cccc(OCCl)c1, CCc1c[c]ccc1 + [O]CCl, 419
- aminomethyl: NCc1cccc(OCCl)c1, NCc1c[c]ccc1 + [O]CCl, 419
- hydroxymethyl: OCc1cccc(OCCl)c1, OCc1c[c]ccc1 + [O]CCl, 419
- tert-butyl: CC(C)(C)c1cccc(OCCl)c1, CC(C)(C)c1c[c]ccc1 + [O]CCl, 419
- vinyl: C=Cc1cccc(OCCl)c1, C=Cc1c[c]ccc1 + [O]CCl, 419
- carboxy: O=C(O)c1cccc(OCCl)c1, O=C(O)c1c[c]ccc1 + [O]CCl, 419
- acetyl: CC(=O)c1cccc(OCCl)c1, CC(=O)c1c[c]ccc1 + [O]CCl, 419
- nitro: O=[N+]([O-])c1cccc(OCCl)c1, O=[N+]([O-])c1c[c]ccc1 + [O]CCl, 419
- formyl: O=Cc1cccc(OCCl)c1, O=Cc1c[c]ccc1 + [O]CCl, 419
- carbamoyl: NC(=O)c1cccc(OCCl)c1, NC(=O)c1c[c]ccc1 + [O]CCl, 420
- benzyl: ClCOc1cccc(Cc2ccccc2)c1, [O]CCl + [c]1cccc(Cc2ccccc2)c1, 420

## Proton affinity

substituent: molecule, product, proton affinity (kJ/mol)
- cyano: C=Cc1nccc(C#N)n1, C=Cc1nccc(C#N)[nH+]1, 861
- fluoro: C=Cc1nccc(F)n1, C=Cc1nccc(F)[nH+]1, 868
- bromo: C=Cc1nccc(Br)n1, C=Cc1nccc(Br)[nH+]1, 891
- carbamoyl: C=Cc1nccc(C(N)=O)n1, C=Cc1nccc(C(N)=O)[nH+]1, 907
- fluoromethyl: C=Cc1nccc(CF)n1, C=Cc1nccc(CF)[nH+]1, 911
- acetyl: C=Cc1nccc(C(C)=O)n1, C=Cc1nccc(C(C)=O)[nH+]1, 916
- amino: C=Cc1nccc(N)n1, C=Cc1nccc(N)[nH+]1, 930
- dihydroxyboryl: C=Cc1nccc(B(O)O)n1, C=Cc1nccc(B(O)O)[nH+]1, 935
- aminomethyl: C=Cc1nccc(CN)n1, C=Cc1nccc(CN)[nH+]1, 961